# Calculated tautomers (isolated molecules, 298.15 K, machine-learned potential, ±0.6 kcal/mol)

| tautomer A | tautomer B | ΔH (A to B) (kcal/mol) | ΔG (A to B) (kcal/mol) |
| --- | --- | --- | --- |
| CC(=O)NN1CCC(C(=O)O)CC1=O | CC(=O)NN1CCC(=C(O)O)CC1=O | 25.2 | 24.5 |
| CC(=O)NN1CCC(C(=O)O)CC1=O | CC(O)=NN1CCC(=C(O)O)CC1=O | 30.1 | 30.6 |
| CC(=O)NN1CCC(C(=O)O)CC1=O | CC(O)=NN1CCC(C(=O)O)C=C1O | 26.0 | 26.9 |
| CC(=O)NN1CCC(C(=O)O)CC1=O | C=C(O)NN1CCC(=C(O)O)C=C1O | 62.5 | 63.2 |
| CC(=O)NN1CCC(C(C)=O)CC1=O | C=C(O)C1CCN(NC(C)=O)C(=O)C1 | 10.6 | 11.7 |
| CC(=O)NN1CCC(C(C)=O)CC1=O | CC(O)=NN1CCC(=C(C)O)C=C1O | 32.3 | 33.6 |
| CC(=O)NN1CCC(C(C)=O)CC1=O | C=C(O)NN1CCC(=C(C)O)C=C1O | 48.0 | 49.6 |
| CC(=O)NN1CCC(C(C)=O)CC1=O | CC(=O)NN1CCC(=C(C)O)C=C1O | 27.8 | 28.7 |
| CC(=O)NN1CCC(C(C)C)CC1=O | CC(O)=NN1CCC(C(C)C)CC1=O | 4.7 | 6.1 |
| CC(=O)NN1CCC(C(C)C)CC1=O | C=C(O)NN1CCC(C(C)C)CC1=O | 22.8 | 23.5 |
| CC(=O)NN1CCC(C(C)C)CC1=O | C=C(O)NN1CCC(C(C)C)C=C1O | 42.6 | 44.0 |
| CC(=O)NN1CCC(C(C)C)CC1=O | CC(O)=NN1CCC(C(C)C)C=C1O | 27.1 | 28.3 |
| CC(=O)NN1CCC(C)CC1=O | C=C(O)NN1CCC(C)C=C1O | 43.2 | 44.3 |
| CC(=O)NN1CCC(C)CC1=O | CC(=O)NN1CCC(C)C=C1O | 22.1 | 22.6 |
| CC(=O)NN1CCC(C)CC1=O | CC(O)=NN1CCC(C)C=C1O | 27.9 | 28.8 |
| CC(=O)NN1CCC(C)CC1=O | C=C(O)NN1CCC(C)CC1=O | 24.0 | 24.4 |